Bond lengths and angles (computed, gas phase, atoms numbered as in the SMILES, hydrogens last)

**O=C(Nc1nc[nH]n1)n1cnc2ccccc21**

bond     length (Å)
O1=C2    1.201
C2-N3    1.367
N3-C4    1.386
C4:N5    1.360
N5:C6    1.318
C6:N7    1.337
N7:N8    1.359
C2-N9    1.413
N9:C10   1.386
C10:N11  1.295
N11:C12  1.392
C12:C13  1.391
C13:C14  1.386
C14:C15  1.401
C15:C16  1.389
C16:C17  1.394
N8:C4    1.318
C17:N9   1.396
C17:C12  1.405

angle       value (degrees)
O1-C2-N3    126.2
O1-C2-N9    121.4
N3-C2-N9    112.4
C2-N3-C4    125.8
N3-C4-N5    118.1
N3-C4-N8    125.7
N5-C4-N8    116.2
C4-N5-C6    102.0
N5-C6-N7    110.1
C6-N7-N8    110.9
N7-N8-C4    100.8
C2-N9-C10   121.5
C2-N9-C17   132.4
C10-N9-C17  106.0

**Sc1cccc2cc(C3CC3)[nH]c12**

bond     length (Å)
S1-C2    1.773
C2:C3    1.387
C3:C4    1.404
C4:C5    1.385
C5:C6    1.400
C6:C7    1.434
C7:C8    1.370
C8-C9    1.472
C9-C10   1.499
C10-C11  1.501
C8:N12   1.382
N12:C13  1.368
C13:C2   1.396
C13:C6   1.412
C11-C9   1.512

angle      value (degrees)
S1-C2-C3   122.0
S1-C2-C13  120.5
C3-C2-C13  117.4
C2-C3-C4   120.9
C3-C4-C5   121.4
C4-C5-C6   119.0
C5-C6-C7   134.7
C5-C6-C13  118.8
C7-C6-C13  106.5
C6-C7-C8   107.4
C7-C8-C9   131.1
C7-C8-N12  108.9
C9-C8-N12  120.1
C8-C9-C10  119.5

**C=C(C)[C@@H](O)C(=O)C[N+](=O)[O-]**

bond    length (Å)
C1=C2   1.333
C2-C3   1.498
C2-C4   1.513
C4-O5   1.401
C4-C6   1.523
C6=O7   1.209
C6-C8   1.519
C8-N9   1.490
N9=O10  1.223
N9-O11  1.217

angle       value (degrees)
C1-C2-C3    123.7
C1-C2-C4    120.2
C3-C2-C4    116.1
C2-C4-O5    111.6
C2-C4-C6    109.2
O5-C4-C6    109.2
C4-C6-O7    120.7
C4-C6-C8    120.3
O7-C6-C8    118.8
C6-C8-N9    114.0
C8-N9-O10   116.6
C8-N9-O11   117.5
O10-N9-O11  125.8

**C[P@@H]C(C)=O**

bond   length (Å)
C1-P2  1.833
P2-C3  1.860
C3-C4  1.508
C3=O5  1.212

angle     value (degrees)
C1-P2-C3  99.1
P2-C3-C4  116.7
P2-C3-O5  120.8
C4-C3-O5  122.4

**CC(C)(C)CC(C)(C)c1ccon1**

bond     length (Å)
C1-C2    1.531
C2-C3    1.527
C2-C4    1.531
C2-C5    1.544
C5-C6    1.545
C6-C7    1.526
C6-C8    1.537
C6-C9    1.507
C9:C10   1.429
C10:C11  1.351
C11:O12  1.340
O12:N13  1.396
N13:C9   1.308

angle      value (degrees)
C1-C2-C3   109.5
C1-C2-C4   107.4
C1-C2-C5   112.0
C3-C2-C4   108.5
C3-C2-C5   113.1
C4-C2-C5   106.1
C2-C5-C6   122.6
C5-C6-C7   113.7
C5-C6-C8   106.6
C5-C6-C9   110.7
C7-C6-C8   108.2
C7-C6-C9   110.6
C8-C6-C9   106.8
C6-C9-C10  127.6

**O=C(Nc1nsnc1F)c1ccncc1**

bond     length (Å)
O1=C2    1.210
C2-N3    1.384
N3-C4    1.392
C4:N5    1.312
N5:S6    1.636
S6:N7    1.633
N7:C8    1.299
C8-F9    1.312
C2-C10   1.494
C10:C11  1.390
C11:C12  1.388
C12:N13  1.337
N13:C14  1.333
C14:C15  1.391
C8:C4    1.428
C15:C10  1.391

angle       value (degrees)
O1-C2-N3    122.3
O1-C2-C10   122.7
N3-C2-C10   114.9
C2-N3-C4    121.0
N3-C4-N5    121.6
N3-C4-C8    125.7
N5-C4-C8    112.6
C4-N5-S6    107.1
N5-S6-N7    98.9
S6-N7-C8    106.3
N7-C8-F9    121.3
N7-C8-C4    115.1
F9-C8-C4    123.5
C2-C10-C11  118.1